## Effects of one substituent, computed (gas phase, 298.15 K, machine-learned potential, ±0.5 kcal/mol)

### Bond dissociation enthalpy

substituent: molecule, product, bond dissociation enthalpy (kcal/mol)
- acetyl: CC(=O)CC(O)C(C)(C)C, CC(=O)[CH]C(O)C(C)(C)C + [H], 93.3
- cyclobutyl: CC(C)(C)C(O)CC1CCC1, CC(C)(C)C(O)[CH]C1CCC1 + [H], 97.4
- trifluoromethoxy: CC(C)(C)C(O)COC(F)(F)F, CC(C)(C)C(O)[CH]OC(F)(F)F + [H], 99.9
- hydroxymethyl: CC(C)(C)C(O)CCO, CC(C)(C)C(O)[CH]CO + [H], 100.4
- methoxymethyl: COCCC(O)C(C)(C)C, COC[CH]C(O)C(C)(C)C + [H], 100.6
- H: CC(O)C(C)(C)C, [CH2]C(O)C(C)(C)C + [H], 101.1
- fluoromethyl: CC(C)(C)C(O)CCF, CC(C)(C)C(O)[CH]CF + [H], 101.4

substituent: molecule, product, bond dissociation enthalpy (kcal/mol)
- dimethylamino: CC(CN(C)C)OC(=O)CC=O, [CH2]C(CN(C)C)OC(=O)CC=O + [H], 102.4
- cyclobutyl: CC(CC1CCC1)OC(=O)CC=O, [CH2]C(CC1CCC1)OC(=O)CC=O + [H], 102.6
- H: CC(C)OC(=O)CC=O, [CH2]C(C)OC(=O)CC=O + [H], 102.8
- allyl: C=CCCC(C)OC(=O)CC=O, [CH2]C(CCC=C)OC(=O)CC=O + [H], 102.9
- chloromethyl: CC(CCCl)OC(=O)CC=O, [CH2]C(CCCl)OC(=O)CC=O + [H], 103.1
- phenoxy: CC(COc1ccccc1)OC(=O)CC=O, [CH2]C(COc1ccccc1)OC(=O)CC=O + [H], 103.2
- silyl: CC(C[SiH3])OC(=O)CC=O, [CH2]C(C[SiH3])OC(=O)CC=O + [H], 103.3
- ethynyl: C#CCC(C)OC(=O)CC=O, C#CCC([CH2])OC(=O)CC=O + [H], 103.8

### Hydrogenation of the C#C bond to C=C with [H][H]

substituent: molecule, product, reaction enthalpy (kcal/mol)
- cyano: N#CCC#CCCN, N#CCC=CCCN, -42.2
- acetamido: CC(=O)NCC#CCCN, CC(=O)NCC=CCCN, -41.8
- chloro: NCCC#CCCl, NCCC=CCCl, -41.5
- hydroxy: NCCC#CCO, NCCC=CCO, -41.4
- bromo: NCCC#CCBr, NCCC=CCBr, -41.4
- fluoro: NCCC#CCF, NCCC=CCF, -41.2
- acetoxy: CC(=O)OCC#CCCN, CC(=O)OCC=CCCN, -40.8
- mercapto: NCCC#CCS, NCCC=CCS, -40.6
- carboxy: NCCC#CCC(=O)O, NCCC=CCC(=O)O, -40.4
- methylsulfonyl: CS(=O)(=O)CC#CCCN, CS(=O)(=O)CC=CCCN, -40.3
- methoxycarbonyl: COC(=O)CC#CCCN, COC(=O)CC=CCCN, -39.7
- formyl: NCCC#CCC=O, NCCC=CCC=O, -39.6
- phenyl: NCCC#CCc1ccccc1, NCCC=CCc1ccccc1, -39.5
- amino: NCC#CCCN, NCC=CCCN, -39.1
- H: CC#CCCN, CC=CCCN, -38.1
- ethyl: CCCC#CCCN, CCCC=CCCN, -38.1
- aminomethyl: NCCC#CCCN, NCCC=CCCN, -38.0
- cyclopropyl: NCCC#CCC1CC1, NCCC=CCC1CC1, -38.0
- isopropyl: CC(C)CC#CCCN, CC(C)CC=CCCN, -37.8
- tert-butyl: CC(C)(C)CC#CCCN, CC(C)(C)CC=CCCN, -37.3